**Bond strengths of CC[SiH2]OC (calculated, gas phase, 298.15 K, ±1.7 kJ/mol)**

bond	radicals formed	bond dissociation enthalpy (kJ/mol)
C-C	methyl radical, [CH3] + [CH2][SiH2]OC	363.2
C-Si	ethyl radical, [CH2]C + CO[SiH2]	369.7
O-Si	CC[SiH2] + methoxy radical, C[O]	481.5
C-O	CC[SiH2][O] + methyl radical, [CH3]	393.1
C-H	[CH2]C[SiH2]OC + hydrogen atom, [H]	413.5
C-H	C[CH][SiH2]OC + hydrogen atom, [H]	406.0
Si-H	CC[SiH]OC + hydrogen atom, [H]	391.6
C-H	[CH2]O[SiH2]CC + hydrogen atom, [H]	403.9